Enthalpies of homolysis of CC(C)(C)CC=CCCc1ccccc1, calculated (gas phase, 298.15 K, ±3 kJ/mol)

| bond | radicals formed | enthalpy of homolysis (kJ/mol) |
| --- | --- | --- |
| C-H | CC(C)(C)CC=CCCc1cc[c]cc1 + [H] (hydrogen atom) | 472.4 |
| C-H | CC(C)(C)CC=CCCc1[c]cccc1 + [H] (hydrogen atom) | 470.8 |
| C-H | CC(C)(C)CC=CCCc1c[c]ccc1 + [H] (hydrogen atom) | 470.6 |
| C-H | CC(C)(C)CC=[C]CCc1ccccc1 + [H] (hydrogen atom) | 454.3 |
| C-H | CC(C)(C)C[C]=CCCc1ccccc1 + [H] (hydrogen atom) | 449.7 |
| C-C | [CH2]CC=CCC(C)(C)C + [c]1ccccc1 (phenyl radical) | 436.1 |
| C-C | [CH]=CCC(C)(C)C + [CH2]Cc1ccccc1 | 430.0 |
| C-C | [CH2]C(C)(C)C + [CH]=CCCc1ccccc1 | 429.8 |
| C-H | [CH2]C(C)(C)CC=CCCc1ccccc1 + [H] (hydrogen atom) | 428.0 |
| C-H | CC(C)(C)CC=CC[CH]c1ccccc1 + [H] (hydrogen atom) | 370.3 |
| C-C | [CH3] (methyl radical) + C[C](C)CC=CCCc1ccccc1 | 366.7 |
| C-H | CC(C)(C)[CH]C=CCCc1ccccc1 + [H] (hydrogen atom) | 359.8 |
| C-H | CC(C)(C)CC=C[CH]Cc1ccccc1 + [H] (hydrogen atom) | 357.9 |
| C-C | C[C](C)C (tert-butyl radical) + [CH2]C=CCCc1ccccc1 | 307.6 |
| C-C | [CH2]C=CCC(C)(C)C + [CH2]c1ccccc1 (benzyl radical) | 267.5 |